Distorted molecules: calculated positions (Å) and forces (eV/Å, ±0.009); atoms in the order of the SMILES, hydrogens last

OCCN=C=S

Energy above the relaxed shape: 0.243 eV

Positions:
O1 -0.362 -1.294 1.475
C2 -1.082 -0.677 0.431
C3 -0.405 0.654 0.031
N4 0.886 0.296 -0.576
C5 1.859 0.763 -1.083
S6 3.192 1.263 -1.759
H7 0.506 -1.525 1.135
H8 -2.065 -0.437 0.832
H9 -1.211 -1.353 -0.417
H10 -1.016 1.083 -0.807
H11 -0.292 1.281 0.805

Forces:
O1 -0.028 -0.153 0.040
C2 0.233 0.854 0.506
C3 -0.886 -3.512 -4.666
N4 -0.489 0.314 0.565
C5 0.130 0.104 0.014
S6 0.012 -0.008 -0.036
H7 -0.004 0.005 -0.011
H8 -0.041 -0.086 0.033
H9 0.136 0.248 -0.110
H10 0.453 0.018 0.902
H11 0.484 2.218 2.763

CSC(=C=O)CO

Energy above the relaxed shape: 6.113 eV

Positions:
C1 1.215 1.235 1.162
S2 0.691 1.516 -0.546
C3 -0.693 0.351 -0.690
C4 -1.734 0.637 -0.617
O5 -2.926 1.137 -0.599
C6 -0.466 -1.169 -0.929
O7 0.480 -1.871 0.013
H8 0.479 1.342 1.876
H9 1.793 1.974 1.390
H10 1.675 0.201 1.203
H11 0.388 -1.413 -2.038
H12 -1.082 -1.664 -1.481
H13 -0.090 -1.874 0.764

Forces:
C1 -1.610 -5.600 -2.501
S2 -0.863 -0.355 0.050
C3 26.475 -9.395 -1.564
C4 -32.532 11.585 1.659
O5 6.518 -3.260 0.064
C6 9.955 2.372 -0.911
O7 -2.576 1.481 -1.648
H8 -2.230 -0.212 1.126
H9 4.298 4.139 0.927
H10 -0.315 1.491 0.233
H11 -1.825 1.692 2.642
H12 -5.160 -3.424 -1.621
H13 -0.135 -0.513 1.543

COCN(C)C=O

Energy above the relaxed shape: 0.741 eV

Positions:
C1 0.515 -1.220 1.632
O2 1.236 -0.191 1.163
C3 1.079 0.004 -0.346
N4 -0.169 0.470 -0.743
C5 -0.599 1.762 -0.405
C6 -1.067 -0.479 -1.259
O7 -2.230 -0.200 -1.478
H8 -0.562 -1.043 1.508
H9 0.820 -1.282 2.655
H10 0.787 -2.091 1.144
H11 1.281 -1.034 -0.755
H12 1.831 0.674 -0.636
H13 -1.674 1.889 -0.667
H14 -0.520 1.869 0.679
H15 -0.041 2.498 -0.890
H16 -0.742 -1.480 -1.370

Forces:
C1 -1.592 0.378 1.032
O2 1.487 3.267 -3.428
C3 0.423 -2.635 2.298
N4 -0.790 -3.189 -1.401
C5 -2.202 0.225 1.386
C6 -1.389 2.597 1.056
O7 0.265 -0.161 -0.289
H8 -0.034 -0.260 0.353
H9 -0.424 -0.366 0.784
H10 0.351 -2.267 -0.996
H11 -0.325 1.259 0.104
H12 1.232 0.878 0.011
H13 0.861 -0.260 0.053
H14 0.063 0.297 -0.057
H15 0.984 1.213 -0.741
H16 1.090 -0.974 -0.165